# Proton affinities, computed (isolated molecules, 298.15 K, machine-learned potential, ±0.6 kcal/mol)

## CP(C)C=C(C(N)=O)C1CC1

{"ion_formed": "C[PH+](C)C=C(C(N)=O)C1CC1", "atom": "P", "proton_affinity_kcal_per_mol": 240.1}
{"ion_formed": "CP(C)C=C(C(N)=[OH+])C1CC1", "atom": "O", "proton_affinity_kcal_per_mol": 225.3}

## CP(C)C=C(C1CC1)S(C)(=O)=O

{"ion_formed": "C[PH+](C)C=C(C1CC1)S(C)(=O)=O", "atom": "P", "proton_affinity_kcal_per_mol": 230.3}
{"ion_formed": "CP(C)C=C(C1CC1)S(C)(=O)=[OH+]", "atom": "O", "proton_affinity_kcal_per_mol": 207.8}

## CP(C)C=C(Oc1ccccc1)C1CC1

{"ion_formed": "C[PH+](C)C=C(Oc1ccccc1)C1CC1", "atom": "P", "proton_affinity_kcal_per_mol": 237.7}

## CP(C)C=C(c1ccncc1)C1CC1

{"ion_formed": "C[PH+](C)C=C(c1ccncc1)C1CC1", "atom": "P", "proton_affinity_kcal_per_mol": 233.8}
{"ion_formed": "CP(C)C=C(c1cc[nH+]cc1)C1CC1", "atom": "N", "proton_affinity_kcal_per_mol": 232.4}